## Geometry (calculated, isolated molecules, Å, at the energy minimum)

19
C8H9NS
H 1.45 1.35 1.13
C -0.61 -0.21 0.20
H -1.60 1.46 1.00
C -0.47 2.10 -0.71
H 0.36 0.99 2.47
C 0.36 -2.01 -0.62
H -0.50 3.16 -0.46
C -0.63 1.25 0.55
H -2.58 -0.92 0.85
C 2.15 -3.59 -1.72
H 0.48 1.88 -1.18
H 0.45 2.63 1.82
N 0.52 -0.74 -0.38
C -1.62 -1.10 0.41
C 1.34 -2.85 -1.22
H -1.27 1.90 -1.42
H 2.87 -4.23 -2.17
S -1.17 -2.66 -0.14
C 0.47 1.58 1.56

Structure: C#Cc1nc(C(C)C)cs1

25
C10H14O
H -0.62 -0.61 -2.43
H 0.01 1.63 -1.53
H 2.98 -1.58 -0.61
C -1.71 2.29 0.39
C -0.06 0.79 -0.82
C 0.99 -1.42 -1.37
C 1.96 -0.00 0.43
H 0.64 -2.28 1.24
H -2.75 -0.11 1.22
C 1.04 0.93 0.18
C -1.47 0.90 -0.19
H 1.02 -2.31 -1.99
H -1.08 2.46 1.27
H -2.75 2.40 0.71
C 1.63 -2.41 0.78
H -2.18 0.76 -1.02
C 0.08 -0.48 -1.61
C -1.73 -0.18 0.85
O 2.35 -3.33 1.08
H -1.06 -0.06 1.70
H -1.50 3.07 -0.34
H 2.73 0.19 1.16
H -1.59 -1.17 0.44
H 1.10 1.87 0.72
C 1.98 -1.34 -0.25

Structure: CC(C)[C@@H]1C=C[C@H](C=O)C=C1

25
C10H14O
H 0.07 -3.35 -0.33
C -0.09 -2.27 -0.37
H -0.71 3.55 0.36
C -1.74 0.99 0.65
H -2.34 1.57 -1.33
C -0.20 1.39 -1.27
C -0.81 0.23 1.23
C 0.83 -1.56 0.61
H 2.96 -1.33 0.99
C -1.52 3.23 -0.32
H 0.11 -1.95 -1.39
H -1.05 -0.27 2.16
H 2.49 -2.92 0.38
O -2.33 4.01 -0.75
C 0.72 0.62 -0.68
H 1.29 0.39 1.34
H -1.14 -2.08 -0.16
H 2.55 -1.55 -0.72
H 1.65 0.44 -1.20
H 0.00 1.82 -2.24
H 0.62 -1.93 1.61
C -1.51 1.74 -0.63
H -2.71 1.12 1.12
C 2.29 -1.85 0.30
C 0.55 -0.04 0.66

Structure: CC(C)[C@@H]1C=C[C@@H](C=O)C=C1

24
C8H13NO2
C 2.44 -0.53 -1.97
H -0.56 1.85 0.75
H -2.31 0.35 -0.29
C -0.77 1.40 1.71
H 2.03 -0.29 -2.95
C 0.13 -0.58 -0.98
H 1.81 -1.58 -0.19
C -1.59 0.14 1.71
C -2.06 -0.45 0.40
H -1.35 -0.59 2.47
C -2.19 1.43 2.20
H -2.93 1.90 1.57
N 2.86 0.65 -1.21
O -0.10 0.52 -1.44
H 2.12 1.35 -1.26
H -2.36 1.53 3.26
H 3.32 -1.16 -2.12
H 3.68 1.06 -1.63
O -0.87 -2.49 -0.01
H 0.02 1.49 2.44
H -2.94 -1.09 0.56
C 1.42 -1.32 -1.18
H 1.17 -2.27 -1.66
C -0.96 -1.30 -0.17

Structure: NCCC(=O)C(=O)CC1CC1

28
C7H16N2O2S
C -0.43 -1.30 -0.54
H 1.05 -1.43 1.02
H 0.22 -1.82 -1.26
O -0.56 1.89 -2.81
H 1.73 0.15 -0.24
C 0.77 1.71 0.91
H 0.29 1.67 2.99
N -0.93 0.27 2.02
H -1.87 -1.57 1.89
H -0.44 -1.60 2.94
H -1.21 0.71 -0.39
H 1.26 0.53 -3.76
H 1.71 2.23 1.12
C 0.01 -1.72 0.86
H -1.45 -1.64 -0.73
C -0.85 -1.19 2.00
H 0.48 -0.94 -3.89
S -0.61 0.48 -2.57
H 1.14 0.24 2.45
H -1.56 0.55 2.76
N 0.74 -0.18 -3.28
H -0.01 -2.81 0.91
C 0.36 0.95 2.17
C -0.35 0.20 -0.83
H 1.28 1.58 -1.14
O -1.73 -0.30 -2.98
H 0.01 2.48 0.72
C 0.94 0.89 -0.36

Structure: NS(=O)(=O)C1CCCNCCC1